Bond strengths (calculated, gas phase, 298.15 K, from a machine-learned potential, ±0.5 kcal/mol)

NCCC(=O)C(O)CCl:

bond,radicals formed,bond dissociation enthalpy (kcal/mol)
C-C,NCCC(=O)[CH]O + [CH2]Cl,69.9
C-C,[CH2]N + [CH2]C(=O)C(O)CCl,77.7
C-C,NCC[C]=O + O[CH]CCl,79.2
C-H,NCCC(=O)[C](O)CCl + [H],80.0
C-Cl,[CH2]C(O)C(=O)CCN + [Cl],84.1
C-N,[NH2] + [CH2]CC(=O)C(O)CCl,86.6
C-C,[CH2]CN + O=[C]C(O)CCl,88.0
C-O,NCCC(=O)[CH]CCl + [OH],89.9
C-H,N[CH]CC(=O)C(O)CCl + [H],91.8
C-H,NC[CH]C(=O)C(O)CCl + [H],92.7
C-H,NCCC(=O)C(O)[CH]Cl + [H],98.3
N-H,[NH]CCC(=O)C(O)CCl + [H],99.6
O-H,NCCC(=O)C([O])CCl + [H],108.1

NCCC(=O)C(O)O:

bond,radicals formed,bond dissociation enthalpy (kcal/mol)
C-H,NCCC(=O)[C](O)O + [H],72.4
C-C,[CH2]N + [CH2]C(=O)C(O)O,78.0
C-O,NCCC(=O)[CH]O + [OH],82.7
C-C,NCC[C]=O + O[CH]O,84.0
C-N,[NH2] + [CH2]CC(=O)C(O)O,87.9
C-C,[CH2]CN + O=[C]C(O)O,89.6
C-H,N[CH]CC(=O)C(O)O + [H],92.2
C-H,NC[CH]C(=O)C(O)O + [H],93.9
N-H,[NH]CCC(=O)C(O)O + [H],100.5
O-H,NCCC(=O)C([O])O + [H],103.6

Nc1ccc(C(O)C(=O)CCCO)cc1:

bond,radicals formed,bond dissociation enthalpy (kcal/mol)
C-C,Nc1ccc([CH]O)cc1 + O=[C]CCCO,72.0
C-H,Nc1ccc([C](O)C(=O)CCCO)cc1 + [H],74.0
C-O,Nc1ccc([CH]C(=O)CCCO)cc1 + [OH],80.2
C-C,[CH2]C(=O)C(O)c1ccc(N)cc1 + [CH2]CO,85.7
C-C,Nc1cc[c]cc1 + O=C([CH]O)CCCO,86.2
C-C,[CH2]CC(=O)C(O)c1ccc(N)cc1 + [CH2]O,88.0
C-C,Nc1ccc(C(O)[C]=O)cc1 + [CH2]CCO,89.9
N-H,[NH]c1ccc(C(O)C(=O)CCCO)cc1 + [H],91.0
C-H,Nc1ccc(C(O)C(=O)[CH]CCO)cc1 + [H],91.8
C-H,Nc1ccc(C(O)C(=O)CC[CH]O)cc1 + [H],94.2
C-O,[CH2]CCC(=O)C(O)c1ccc(N)cc1 + [OH],95.5
C-H,Nc1ccc(C(O)C(=O)C[CH]CO)cc1 + [H],99.5
C-N,[NH2] + O=C(CCCO)C(O)c1cc[c]cc1,104.5
O-H,Nc1ccc(C(O)C(=O)CCC[O])cc1 + [H],105.3
O-H,Nc1ccc(C([O])C(=O)CCCO)cc1 + [H],107.4
C-H,Nc1[c]cc(C(O)C(=O)CCCO)cc1 + [H],112.0
C-H,Nc1c[c]c(C(O)C(=O)CCCO)cc1 + [H],112.5

Nc1ccc(CC(=O)C(O)CCO)cc1:

bond,radicals formed,bond dissociation enthalpy (kcal/mol)
C-C,Nc1ccc(CC(=O)[CH]O)cc1 + [CH2]CO,73.9
C-C,[CH2]c1ccc(N)cc1 + O=[C]C(O)CCO,74.6
C-H,Nc1ccc(CC(=O)[C](O)CCO)cc1 + [H],78.9
C-C,Nc1ccc(C[C]=O)cc1 + O[CH]CCO,81.5
C-H,Nc1ccc([CH]C(=O)C(O)CCO)cc1 + [H],82.5
C-C,[CH2]C(O)C(=O)Cc1ccc(N)cc1 + [CH2]O,89.1
C-O,Nc1ccc(CC(=O)[CH]CCO)cc1 + [OH],89.5
N-H,[NH]c1ccc(CC(=O)C(O)CCO)cc1 + [H],91.6
C-H,Nc1ccc(CC(=O)C(O)C[CH]O)cc1 + [H],93.5
C-O,[CH2]CC(O)C(=O)Cc1ccc(N)cc1 + [OH],95.8
C-C,Nc1cc[c]cc1 + [CH2]C(=O)C(O)CCO,99.1
C-H,Nc1ccc(CC(=O)C(O)[CH]CO)cc1 + [H],100.3
C-N,[NH2] + O=C(Cc1cc[c]cc1)C(O)CCO,104.8
O-H,Nc1ccc(CC(=O)C(O)CC[O])cc1 + [H],106.6
O-H,Nc1ccc(CC(=O)C([O])CCO)cc1 + [H],107.6
C-H,Nc1c[c]c(CC(=O)C(O)CCO)cc1 + [H],112.4
C-H,Nc1[c]cc(CC(=O)C(O)CCO)cc1 + [H],113.4

O=C(CBr)C(O)Cl:

bond,radicals formed,bond dissociation enthalpy (kcal/mol)
C-Br,[CH2]C(=O)C(O)Cl + [Br],61.4
C-Cl,O=C([CH]O)CBr + [Cl],66.0
C-C,O=[C]CBr + O[CH]Cl,79.6
C-H,O=C(CBr)[C](O)Cl + [H],82.7
C-C,O=[C]C(O)Cl + [CH2]Br,85.6
C-O,O=C([CH]Cl)CBr + [OH],89.5
C-H,O=C([CH]Br)C(O)Cl + [H],91.2
O-H,[O]C(Cl)C(=O)CBr + [H],106.7

O=C(CBr)C(O)c1cccs1:

bond,radicals formed,bond dissociation enthalpy (kcal/mol)
C-Br,[CH2]C(=O)C(O)c1cccs1 + [Br],62.2
C-C,O=[C]CBr + O[CH]c1cccs1,68.2
C-H,O=C(CBr)[C](O)c1cccs1 + [H],71.8
C-O,O=C([CH]c1cccs1)CBr + [OH],75.5
C-C,O=[C]C(O)c1cccs1 + [CH2]Br,85.5
C-C,O=C([CH]O)CBr + [c]1cccs1,88.5
C-H,O=C([CH]Br)C(O)c1cccs1 + [H],91.6
O-H,[O]C(C(=O)CBr)c1cccs1 + [H],109.6
C-H,O=C(CBr)C(O)c1c[c]cs1 + [H],115.6
C-H,O=C(CBr)C(O)c1[c]ccs1 + [H],116.0
C-H,O=C(CBr)C(O)c1cc[c]s1 + [H],117.6

O=C(CC(F)(F)F)C(O)C1CO1:

bond,radicals formed,bond dissociation enthalpy (kcal/mol)
C-C,O=C([CH]O)CC(F)(F)F + [CH]1CO1,77.0
C-C,O=[C]CC(F)(F)F + O[CH]C1CO1,77.9
C-H,O=C(CC(F)(F)F)[C](O)C1CO1 + [H],79.1
C-C,O=[C]C(O)C1CO1 + [CH2]C(F)(F)F,85.7
C-O,O=C([CH]C1CO1)CC(F)(F)F + [OH],86.7
C-C,[CH2]C(=O)C(O)C1CO1 + F[C](F)F,90.5
C-H,O=C([CH]C(F)(F)F)C(O)C1CO1 + [H],97.8
C-H,O=C(CC(F)(F)F)C(O)[C]1CO1 + [H],103.9
C-H,O=C(CC(F)(F)F)C(O)C1[CH]O1 + [H],105.3
O-H,[O]C(C(=O)CC(F)(F)F)C1CO1 + [H],109.9
C-F,O=C(C[C](F)F)C(O)C1CO1 + [F],126.3

O=C(CC1CC1)C(O)Br:

bond,radicals formed,bond dissociation enthalpy (kcal/mol)
C-Br,O=C([CH]O)CC1CC1 + [Br],54.0
C-C,O=[C]CC1CC1 + O[CH]Br,82.7
C-H,O=C(CC1CC1)[C](O)Br + [H],85.3
C-C,O=[C]C(O)Br + [CH2]C1CC1,86.7
C-H,O=C([CH]C1CC1)C(O)Br + [H],87.0
C-O,O=C([CH]Br)CC1CC1 + [OH],91.8
C-C,[CH2]C(=O)C(O)Br + [CH]1CC1,92.9
O-H,[O]C(Br)C(=O)CC1CC1 + [H],102.6
C-H,O=C(C[C]1CC1)C(O)Br + [H],107.0
C-H,O=C(CC1[CH]C1)C(O)Br + [H],108.9